Bond dissociation enthalpy by substituent, computed (isolated molecules, 298.15 K, from a machine-learned potential, ±0.5 kcal/mol):

substituent: molecule, product, bond dissociation enthalpy (kcal/mol)
- ethynyl: C#Cc1cnccc1[N+](=O)[O-], C#Cc1cn[c]cc1[N+](=O)[O-] + [H], 108.9
- cyano: N#Cc1cnccc1[N+](=O)[O-], N#Cc1cn[c]cc1[N+](=O)[O-] + [H], 109.3
- nitro: O=[N+]([O-])c1ccncc1[N+](=O)[O-], O=[N+]([O-])c1c[c]ncc1[N+](=O)[O-] + [H], 109.2
- amino: Nc1cnccc1[N+](=O)[O-], Nc1cn[c]cc1[N+](=O)[O-] + [H], 110.4
- phenyl: O=[N+]([O-])c1ccncc1-c1ccccc1, O=[N+]([O-])c1c[c]ncc1-c1ccccc1 + [H], 108.5

- acetamido: CCC#CCNC(C)=O, [C]#CCC + [CH2]NC(C)=O, 116.0
- methylthio: CCC#CCSC, [C]#CCC + [CH2]SC, 115.8
- carboxy: CCC#CCC(=O)O, [C]#CCC + [CH2]C(=O)O, 118.2
- chloro: CCC#CCCl, [C]#CCC + [CH2]Cl, 119.9
- ethynyl: C#CCC#CCC, C#C[CH2] + [C]#CCC, 110.3

- bromo: COCC(=O)OCBr, CO[CH]C(=O)OCBr + [H], 86.5
- methoxycarbonyl: COCC(=O)OCC(=O)OC, CO[CH]C(=O)OCC(=O)OC + [H], 88.1
- H: COCC(=O)OC, CO[CH]C(=O)OC + [H], 87.7
- chloro: COCC(=O)OCCl, CO[CH]C(=O)OCCl + [H], 86.5
- vinyl: C=CCOC(=O)COC, C=CCOC(=O)[CH]OC + [H], 88.1